Conformers, calculated (isolated molecules, atoms numbered as in the SMILES, hydrogens last, ±0.004 eV)

**CC(C)(C)NC[C@H]1C[C@@H](CCO)C1**

| conformer | shape | ΔE (eV) |
| --- | --- | --- |
| 1 | C1-C2-N5-C6 58°; C2-N5-C6-C7 -175°; N5-C6-C7-C8 69°; C8-C9-C10-C11 172°; C9-C10-C11-O12 61° | 0.000 |
| 2 | C1-C2-N5-C6 -178°; C2-N5-C6-C7 177°; N5-C6-C7-C8 -174°; C8-C9-C10-C11 -68°; C9-C10-C11-O12 176° | 0.008 |
| 3 | C1-C2-N5-C6 -178°; C2-N5-C6-C7 177°; N5-C6-C7-C8 -174°; C8-C9-C10-C11 173°; C9-C10-C11-O12 178° | 0.011 |
| 4 | C1-C2-N5-C6 177°; C2-N5-C6-C7 180°; N5-C6-C7-C8 -171°; C8-C9-C10-C11 170°; C9-C10-C11-O12 65° | 0.014 |
| 5 | C1-C2-N5-C6 -66°; C2-N5-C6-C7 -178°; N5-C6-C7-C8 69°; C8-C9-C10-C11 -179°; C9-C10-C11-O12 -60° | 0.025 |

**CC(C)(C)NC[C@H]1C[C@H](CCO)C1**

| conformer | shape | ΔE (eV) |
| --- | --- | --- |
| 1 | C1-C2-N5-C6 58°; C2-N5-C6-C7 -178°; N5-C6-C7-C8 69°; C8-C9-C10-C11 -172°; C9-C10-C11-O12 -65° | 0.000 |
| 2 | C1-C2-N5-C6 60°; C2-N5-C6-C7 -174°; N5-C6-C7-C8 75°; C8-C9-C10-C11 -178°; C9-C10-C11-O12 67° | 0.003 |
| 3 | C1-C2-N5-C6 177°; C2-N5-C6-C7 -179°; N5-C6-C7-C8 -171°; C8-C9-C10-C11 76°; C9-C10-C11-O12 -177° | 0.016 |
| 4 | C1-C2-N5-C6 178°; C2-N5-C6-C7 -179°; N5-C6-C7-C8 -171°; C8-C9-C10-C11 76°; C9-C10-C11-O12 -179° | 0.018 |
| 5 | C1-C2-N5-C6 170°; C2-N5-C6-C7 168°; N5-C6-C7-C8 -51°; C8-C9-C10-C11 75°; C9-C10-C11-O12 -66° | 0.019 |